**Calculated electron affinities of radicals (isolated molecules, 298.15 K, ±0.6 kcal/mol)**

radical: anion, electron affinity (kcal/mol)
[CH2]C(=O)Oc1ccncc1C(C)=O: [CH2-]C(=O)Oc1ccncc1C(C)=O, 63.9